Computed positions (bohr) and forces (hartree/bohr, ±0.00018), distorted molecules. Atoms in the order of the SMILES, hydrogens last

N#Cc1ccc([SiH2]CCO)cc1:

Energy above the relaxed shape: 0.0403 hartree

{"atoms": ["N", "C", "C", "C", "C", "C", "Si", "C", "C", "O", "C", "C", "H", "H", "H", "H", "H", "H", "H", "H", "H", "H", "H"],
 "positions": [[-9.89, 2.42, 0.648], [-7.742, 2.183, 0.297], [-4.978, 1.786, -0.417], [-4.218, 1.047, -2.481], [-1.638, 0.772, -2.88], [0.116, 1.31, -0.975], [3.581, 0.82, -1.496], [4.438, -2.547, -0.768], [3.226, -3.486, 1.651], [3.797, -1.69, 3.578], [-0.799, 2.149, 1.363], [-3.369, 2.443, 1.793], [-5.559, 0.63, -3.962], [-0.989, 0.14, -4.716], [5.001, 2.627, 0.075], [4.127, 1.318, -4.193], [3.838, -3.742, -2.34], [6.492, -2.706, -0.635], [1.179, -3.634, 1.4], [3.951, -5.35, 2.169], [3.075, -2.265, 5.137], [0.52, 2.571, 2.867], [-4.059, 3.103, 3.597]],
 "forces": [[0.0013, 0.0013, 0.0043], [0.0322, -0.0115, -0.0285], [-0.0976, 0.0897, 0.2498], [0.0461, -0.0585, -0.1662], [0.0289, -0.0018, -0.0009], [-0.0035, -0.0059, -0.0179], [-0.0009, -0.0003, -0.0012], [0.0004, 0.0001, 0.0003], [0.0, -0.0004, 0.0001], [-0.0001, -0.0003, 0.0002], [-0.0143, 0.0063, 0.0163], [0.0103, -0.0171, -0.0488], [0.0023, -0.0014, -0.0036], [0.0007, 0.0002, 0.0007], [0.0, 0.0001, 0.0], [0.0001, -0.0001, 0.0002], [0.0, 0.0, 0.0], [-0.0001, -0.0001, -0.0001], [0.0001, 0.0, 0.0001], [-0.0001, 0.0004, 0.0], [0.0001, 0.0002, -0.0004], [0.001, 0.0, 0.0001], [-0.0068, -0.0012, -0.0046]]}

CC(C)(C)/C=N\C[SiH3]:

Energy above the relaxed shape: 0.3876 hartree

{"atoms": ["C", "C", "C", "C", "C", "N", "C", "Si", "H", "H", "H", "H", "H", "H", "H", "H", "H", "H", "H", "H", "H", "H", "H"],
 "positions": [[0.049, -4.939, -0.367], [-0.318, -2.01, -0.254], [-2.875, -2.098, -0.721], [1.017, -0.705, -2.332], [0.456, -0.852, 2.56], [0.086, 1.367, 2.866], [-0.688, 3.602, 1.023], [1.949, 5.806, 0.351], [0.207, -6.105, -1.635], [-0.622, -5.576, 1.573], [2.437, -4.896, 0.459], [-4.109, -2.645, 0.662], [-3.804, -0.389, -1.185], [-3.74, -3.103, -2.387], [0.521, 0.574, -2.852], [2.846, -0.729, -1.835], [0.798, -2.016, -3.99], [0.688, -2.189, 3.731], [-1.911, 4.473, 2.351], [-1.781, 2.743, -0.145], [2.859, 6.453, 3.116], [1.399, 7.484, -0.956], [4.047, 4.277, -0.443]],
 "forces": [[0.1162, 0.1376, 0.2478], [0.0577, -0.0459, 0.014], [-0.1295, 0.034, -0.0571], [0.1427, -0.494, 0.132], [-0.0569, 0.0074, -0.1931], [0.0143, 0.124, 0.0429], [0.0592, -0.0194, 0.1029], [0.0704, -0.1809, 0.18], [-0.0041, -0.1138, -0.1497], [-0.0061, -0.0067, -0.0336], [-0.052, -0.0125, -0.0251], [-0.0216, -0.026, 0.0501], [-0.0033, 0.0402, -0.0025], [0.0291, -0.0077, 0.0069], [-0.186, 0.4811, -0.1724], [0.0712, 0.0073, 0.0075], [0.0076, 0.0088, 0.0102], [0.0272, -0.0902, 0.1044], [-0.0135, 0.0202, 0.0087], [-0.0651, -0.0417, -0.0945], [-0.0114, 0.004, -0.0274], [-0.0581, 0.1789, -0.1373], [0.0121, -0.0047, -0.0149]]}

CC#CCOC(=N)CCN:

Energy above the relaxed shape: 0.2830 hartree

{"atoms": ["C", "C", "C", "C", "O", "C", "N", "C", "C", "N", "H", "H", "H", "H", "H", "H", "H", "H", "H", "H", "H", "H"],
 "positions": [[4.383, 4.333, -7.738], [3.14, 2.652, -5.846], [2.011, 1.2, -4.53], [1.269, -0.542, -2.805], [0.521, 0.448, -1.01], [-0.582, -1.166, 0.97], [-1.203, -3.441, 1.049], [-1.391, 0.286, 3.462], [-3.62, -0.921, 4.924], [-2.492, -3.632, 6.149], [5.689, 5.421, -6.125], [5.023, 3.215, -9.358], [2.674, 5.859, -8.291], [2.46, -2.401, -2.636], [-0.21, -1.578, -3.563], [-1.725, -4.291, 2.429], [0.261, 0.322, 4.897], [-2.087, 2.382, 2.808], [-5.018, -1.341, 4.049], [-4.052, 0.676, 6.722], [-3.904, -3.771, 7.41], [-1.37, -3.015, 7.526]],
 "forces": [[-0.0477, 0.0532, 0.0685], [0.0048, 0.0107, -0.0383], [0.0482, 0.0367, -0.0554], [0.0835, -0.2277, -0.2267], [-0.1312, 0.1144, 0.3756], [-0.0314, 0.0282, 0.0643], [0.0785, 0.0568, -0.1881], [0.0044, 0.0538, -0.0194], [0.22, 0.0591, 0.1689], [-0.0455, 0.0571, -0.0126], [-0.0151, -0.0212, -0.0655], [0.0108, 0.014, 0.008], [0.0529, -0.0391, 0.0069], [0.0108, 0.0344, 0.0065], [-0.0426, -0.0287, -0.041], [-0.0432, -0.0505, 0.1158], [-0.0241, 0.0098, -0.029], [0.0248, -0.0465, 0.0215], [-0.1758, -0.0498, -0.1109], [0.0071, -0.0517, -0.0531], [-0.025, -0.025, 0.0011], [0.0358, 0.0119, 0.0029]]}